Bond dissociation enthalpy by substituent (computed, gas phase, 298.15 K, from a machine-learned potential, ±0.02 eV):

substituent	molecule	product	bond dissociation enthalpy (eV)
dihydroxyboryl	OB(O)C1CCC1	OB(O)C1C[CH]C1 + [H]	4.300
trimethylsilyl	C[Si](C)(C)C1CCC1	C[Si](C)(C)C1C[CH]C1 + [H]	4.303
dimethylphosphino	CP(C)C1CCC1	CP(C)C1C[CH]C1 + [H]	4.324
aminomethyl	NCC1CCC1	NCC1C[CH]C1 + [H]	4.326
methylthio	CSC1CCC1	CSC1C[CH]C1 + [H]	4.344
phenyl	c1ccc(C2CCC2)cc1	[CH]1CC(c2ccccc2)C1 + [H]	4.345
4-chlorophenyl	Clc1ccc(C2CCC2)cc1	Clc1ccc(C2C[CH]C2)cc1 + [H]	4.345
4-nitrophenyl	O=[N+]([O-])c1ccc(C2CCC2)cc1	O=[N+]([O-])c1ccc(C2C[CH]C2)cc1 + [H]	4.346
4-cyanophenyl	N#Cc1ccc(C2CCC2)cc1	N#Cc1ccc(C2C[CH]C2)cc1 + [H]	4.346
acetoxy	CC(=O)OC1CCC1	CC(=O)OC1C[CH]C1 + [H]	4.366
hydroxy	OC1CCC1	OC1C[CH]C1 + [H]	4.367
trifluoromethoxy	FC(F)(F)OC1CCC1	FC(F)(F)OC1C[CH]C1 + [H]	4.375